Computed enthalpies of isomers (isolated molecules, 298.15 K)

C8H17NO3Si (±0.02 eV)

isomer: relative enthalpy (eV)
C[Si](C)(C)[C@@H]1COCC[C@H]1[N+](=O)[O-]: 2.946
C[Si](C)(C)[C@@H]1OCC[C@H](/C=N\O)O1: 2.499
COC(=O)COC(=N)C[Si](C)(C)C: 0.117
CC(=O)OCOC(=N)C[Si](C)(C)C: 0.000

C15H21F2N3O2S2 (±0.04 eV)

O=C(O[C@@H]1CCSCCS1)C1(Cc2ncnn2C(F)F)CCCC1: 0.447
O=C([C@@H](F)O[C@]1(F)SCCC[C@@H]1Cc1ncns1)N1CCCCC1: 0.000

C14H22F2N2O2Si (±0.013 eV)

C[C@@H](CCO)c1c(/C=N\O)ccnc1[Si](C)(C)CC(F)F: 0.033
C[C@@H](CCO)c1c(/C=N/O)ccnc1[Si](C)(C)CC(F)F: 0.000

C14H16ClN (±0.011 eV)

C=CC[C@@H](C=C)N/C=C/c1ccc(Cl)cc1: 0.004
C=CC[C@@H](C=C)N/C=C\c1ccc(Cl)cc1: 0.000